Calculated positions (Å), a relaxed molecule. Atoms in the order of the SMILES, hydrogens last

CSCSC(=O)C[S@@](C)=O

20
CSCSC(=O)C[S@@](C)=O
C -0.611 -2.183 1.121
S -0.772 -3.268 -0.307
C -0.966 -2.037 -1.599
S 0.492 -1.000 -1.860
C -0.048 0.493 -1.104
O -1.155 0.682 -0.652
C 1.043 1.534 -1.045
S 1.752 1.654 0.639
C 0.328 2.383 1.451
O 1.880 0.275 1.158
H -1.507 -1.581 1.243
H 0.267 -1.546 1.031
H -0.490 -2.834 1.984
H -1.157 -2.574 -2.525
H -1.794 -1.362 -1.386
H 0.647 2.514 -1.309
H 1.879 1.276 -1.693
H 0.146 3.373 1.036
H 0.603 2.462 2.500
H -0.537 1.739 1.320

Bonds of each atom but hydrogen, with their lengths:
C1: S2 1.801, H11 1.086, H12 1.088, H13 1.088
S2: C1 1.801, C3 1.795
C3: S2 1.795, S4 1.808, H14 1.087, H15 1.089
S4: C3 1.808, C5 1.758
C5: S4 1.758, O6 1.211, C7 1.509
O6: C5 1.211
C7: C5 1.509, S8 1.831, H16 1.089, H17 1.089
S8: C7 1.831, C9 1.794, O10 1.479
C9: S8 1.794, H18 1.089, H19 1.087, H20 1.086
O10: S8 1.479

Double bonds: C5=O6, S8=O10